## Heats of reaction (calculated, gas phase, 298.15 K, ±0.8 kcal/mol)

{"reaction": "CC(C)C1CCN(Cl)C(=O)C1 + ClCl = CC(C)C1(Cl)CCN(Cl)C(=O)C1 + Cl", "type": "chlorination of a saturated carbon", "delta_h_kcal_per_mol": -32.3, "gibbs_energy_of_reaction_kcal_per_mol": -31.2, "log10_k": 22.8}
{"reaction": "CC(C)C1CCN(Cl)C(=O)C1 + ClCl = CC(CCl)C1CCN(Cl)C(=O)C1 + Cl", "type": "chlorination of a saturated carbon", "delta_h_kcal_per_mol": -28.6, "gibbs_energy_of_reaction_kcal_per_mol": -27.6, "log10_k": 20.3}
{"reaction": "CC(C)C1CCN(N(C)C)C(=O)C1 + ClCl = CC(C)C1CC(=O)N(N(C)C)CC1Cl + Cl", "type": "chlorination of a saturated carbon", "delta_h_kcal_per_mol": -30.9, "gibbs_energy_of_reaction_kcal_per_mol": -30.0, "log10_k": 22.0}
{"reaction": "CC(C)C1CCN(N(C)C)C(=O)C1 + ClCl = CC(C)C1CCN(N(C)C)C(=O)C1Cl + Cl", "type": "chlorination of a saturated carbon", "delta_h_kcal_per_mol": -26.1, "gibbs_energy_of_reaction_kcal_per_mol": -25.3, "log10_k": 18.5}